Reaction thermochemistry, calculated (gas phase, 298.15 K, from a machine-learned potential, ±3 kJ/mol)

reaction: ΔH (kJ/mol), ΔG (kJ/mol)
- [N-]=[N+]=CC(=O)CC(F)F + O ⇌ O=C(CO)CC(F)F + N#N: -208.0, -204.9